Computed deprotonation enthalpies (gas phase, 298.15 K, machine-learned potential, ±2 kJ/mol)

**CC(=O)NC1CCCC(C(N)=O)C1**

ion formed,atom,deprotonation enthalpy (kJ/mol)
CC(=O)[N-]C1CCCC(C(N)=O)C1,N,1450.8
CC(=O)NC1CCCC(C([NH-])=O)C1,N,1490.5
[CH2-]C(=O)NC1CCCC(C(N)=O)C1,C,1523.1
CC(=O)NC1CCC[C-](C(N)=O)C1,C,1523.3

**CC(=O)NC1CCCC(C)C1**

ion formed,atom,deprotonation enthalpy (kJ/mol)
CC(=O)[N-]C1CCCC(C)C1,N,1501.1
[CH2-]C(=O)NC1CCCC(C)C1,C,1574.7

**CC(=O)NC1CCCC(C=O)C1**

ion formed,atom,deprotonation enthalpy (kJ/mol)
CC(=O)NC1CCC[C-](C=O)C1,C,1466.2
CC(=O)[N-]C1CCCC(C=O)C1,N,1475.3
[CH2-]C(=O)NC1CCCC(C=O)C1,C,1559.9

**CC(=O)NC1CCCC(C=[N+]=[N-])C1**

ion formed,atom,deprotonation enthalpy (kJ/mol)
CC(=O)[N-]C1CCCC(C=[N+]=[N-])C1,N,1480.5
[CH2-]C(=O)NC1CCCC(C=[N+]=[N-])C1,C,1563.6